**Tautomeric equilibria, computed (isolated molecules, 298.15 K, from a machine-learned potential, ±0.5 kcal/mol)**

tautomer A             tautomer B             ΔH (A to B) (kcal/mol)  ΔG (A to B) (kcal/mol)
NC(=O)c1cnc(C2CC2)nc1  N=C(O)c1cnc(C2CC2)nc1  11.4                    11.7
NC(=O)c1cnc(Cl)nc1     N=C(O)c1cnc(Cl)nc1     11.4                    11.8
NC(=O)c1cnc(F)nc1      N=C(O)c1cnc(F)nc1      11.5                    11.8
NC(=O)c1cnc(S)nc1      NC(O)=C1C=NC(=S)N=C1   35.7                    35.0
NC(=O)c1cnc(S)nc1      NC(=O)C1C=NC(=S)N=C1   30.4                    30.6
NC(=O)c1cnc(S)nc1      N=C(O)c1cnc(S)nc1      11.4                    11.8
NC(=O)c1cnc(S)nc1      NC(=O)c1cnc(=S)[nH]c1  5.7                     5.8